# Calculated bond dissociation enthalpies (isolated molecules, 298.15 K, some bonds left out, ±0.02 eV)

## CS(=O)(=O)C1CCO1

bond	radicals formed	bond dissociation enthalpy (eV)
C-H	[CH2]S(=O)(=O)C1CCO1 + [H]	4.538
C-H	CS(=O)(=O)C1[CH]CO1 + [H]	4.443
C-H	CS(=O)(=O)C1C[CH]O1 + [H]	4.258
C-H	CS(=O)(=O)[C]1CCO1 + [H]	4.195
C-S	[CH3] + O=[S](=O)C1CCO1	3.093
C-S	C[S](=O)=O + [CH]1CCO1	2.998

## NC1CCN(N)C1

bond	radicals formed	bond dissociation enthalpy (eV)
N-H	[NH]C1CCN(N)C1 + [H]	4.339
C-H	NC1[CH]CN(N)C1 + [H]	4.237
C-H	NC1C[CH]N(N)C1 + [H]	3.975
C-H	N[C]1CCN(N)C1 + [H]	3.966
C-H	NC1[CH]N(N)CC1 + [H]	3.961
C-N	[NH2] + NN1C[CH]CC1	3.673
N-H	[NH]N1CCC(N)C1 + [H]	3.499
N-N	NC1CC[N]C1 + [NH2]	2.622

## CN(C)NCC(=O)O

bond	radicals formed	bond dissociation enthalpy (eV)
C-O	CN(C)NC[C]=O + [OH]	4.769
C-H	[CH2]N(C)NCC(=O)O + [H]	4.134
C-C	[CH2]NN(C)C + O=[C]O	3.719
N-H	CN(C)[N]CC(=O)O + [H]	3.570
C-H	CN(C)N[CH]C(=O)O + [H]	3.503
C-N	[CH3] + C[N]NCC(=O)O	2.782
C-N	CN(C)[NH] + [CH2]C(=O)O	2.657
N-N	C[N]C + [NH]CC(=O)O	2.653

## CCC(N)(O)CC1CO1

bond	radicals formed	bond dissociation enthalpy (eV)
O-H	CCC(N)([O])CC1CO1 + [H]	4.565
C-H	CCC(N)(O)CC1[CH]O1 + [H]	4.533
C-H	CCC(N)(O)C[C]1CO1 + [H]	4.466
N-H	CCC([NH])(O)CC1CO1 + [H]	4.409
C-H	[CH2]CC(N)(O)CC1CO1 + [H]	4.370
C-H	CCC(N)(O)[CH]C1CO1 + [H]	4.340
C-H	C[CH]C(N)(O)CC1CO1 + [H]	4.333
C-C	[CH2]C(N)(O)CC + [CH]1CO1	4.279
C-O	CC[C](N)CC1CO1 + [OH]	4.110
C-C	[CH3] + [CH2]C(N)(O)CC1CO1	3.941
C-N	CC[C](O)CC1CO1 + [NH2]	3.777
C-C	CC[C](N)O + [CH2]C1CO1	3.686
C-C	[CH2]C + N[C](O)CC1CO1	3.642

## C#CN1CC(CC)C1

bond	radicals formed	bond dissociation enthalpy (eV)
C-N	[C]#C + CCC1C[N]C1	4.979
C-H	[C]#CN1CC(CC)C1 + [H]	4.902
C-H	C#CN1CC(C[CH2])C1 + [H]	4.403
C-H	C#CN1C[C](CC)C1 + [H]	4.346
C-H	C#CN1CC([CH]C)C1 + [H]	4.266
C-H	C#CN1[CH]C(CC)C1 + [H]	4.126
C-C	C#CN1CC([CH2])C1 + [CH3]	3.854

## C#CC(C)(C)CC1CC1

bond	radicals formed	bond dissociation enthalpy (eV)
C-H	[C]#CC(C)(C)CC1CC1 + [H]	5.767
C-C	[C]#C + C[C](C)CC1CC1	5.317
C-H	C#CC(C)(C)CC1[CH]C1 + [H]	4.712
C-H	C#CC(C)(C)C[C]1CC1 + [H]	4.605
C-H	C#CC([CH2])(C)CC1CC1 + [H]	4.473
C-C	C#CC([CH2])(C)C + [CH]1CC1	4.332
C-H	C#CC(C)(C)[CH]C1CC1 + [H]	4.251
C-C	C#C[C](C)CC1CC1 + [CH3]	3.345
C-C	C#C[C](C)C + [CH2]C1CC1	3.187

## Nc1ccc(OO)cc1

bond	radicals formed	bond dissociation enthalpy (eV)
C-H	Nc1c[c]c(OO)cc1 + [H]	4.951
C-H	Nc1[c]cc(OO)cc1 + [H]	4.907
C-N	[NH2] + OOc1cc[c]cc1	4.488
N-H	[NH]c1ccc(OO)cc1 + [H]	3.830
O-H	Nc1ccc(O[O])cc1 + [H]	3.654
C-O	Nc1cc[c]cc1 + [O]O	3.589
O-O	Nc1ccc([O])cc1 + [OH]	0.682

## C[SiH2]CC(=O)O

bond	radicals formed	bond dissociation enthalpy (eV)
O-H	C[SiH2]CC([O])=O + [H]	4.668
C-O	C[SiH2]C[C]=O + [OH]	4.660
C-H	[CH2][SiH2]CC(=O)O + [H]	4.348
C-H	C[SiH2][CH]C(=O)O + [H]	4.132
Si-H	C[SiH]CC(=O)O + [H]	3.994
C-C	[CH2][SiH2]C + O=[C]O	3.960
C-Si	[CH3] + O=C(O)C[SiH2]	3.934
C-Si	C[SiH2] + [CH2]C(=O)O	3.697